Bond strengths, computed (isolated molecules, 298.15 K, ±0.02 eV)

CC(=O)OCNC(=O)OCC(=O)O

{"bond": "N-H", "radicals_formed": "CC(=O)OC[N]C(=O)OCC(=O)O + [H]", "bond_dissociation_enthalpy_ev": 4.842}
{"bond": "O-H", "radicals_formed": "CC(=O)OCNC(=O)OCC([O])=O + [H]", "bond_dissociation_enthalpy_ev": 4.817}
{"bond": "C-O", "radicals_formed": "CC(=O)OCNC(=O)OC[C]=O + [OH]", "bond_dissociation_enthalpy_ev": 4.736}
{"bond": "C-N", "radicals_formed": "CC(=O)OC[NH] + O=[C]OCC(=O)O", "bond_dissociation_enthalpy_ev": 4.595}
{"bond": "C-O", "radicals_formed": "CC(=O)OCN[C]=O + [O]CC(=O)O", "bond_dissociation_enthalpy_ev": 4.396}
{"bond": "C-O", "radicals_formed": "C[C]=O + [O]CNC(=O)OCC(=O)O", "bond_dissociation_enthalpy_ev": 4.377}
{"bond": "C-N", "radicals_formed": "[CH2]OC(C)=O + [NH]C(=O)OCC(=O)O", "bond_dissociation_enthalpy_ev": 4.347}
{"bond": "C-H", "radicals_formed": "CC(=O)O[CH]NC(=O)OCC(=O)O + [H]", "bond_dissociation_enthalpy_ev": 4.330}
{"bond": "C-H", "radicals_formed": "[CH2]C(=O)OCNC(=O)OCC(=O)O + [H]", "bond_dissociation_enthalpy_ev": 4.273}
{"bond": "C-C", "radicals_formed": "[CH3] + O=[C]OCNC(=O)OCC(=O)O", "bond_dissociation_enthalpy_ev": 4.125}
{"bond": "C-H", "radicals_formed": "CC(=O)OCNC(=O)O[CH]C(=O)O + [H]", "bond_dissociation_enthalpy_ev": 4.067}
{"bond": "C-C", "radicals_formed": "[CH2]OC(=O)NCOC(C)=O + O=[C]O", "bond_dissociation_enthalpy_ev": 3.896}
{"bond": "C-O", "radicals_formed": "CC([O])=O + [CH2]NC(=O)OCC(=O)O", "bond_dissociation_enthalpy_ev": 3.769}
{"bond": "C-O", "radicals_formed": "CC(=O)OCNC([O])=O + [CH2]C(=O)O", "bond_dissociation_enthalpy_ev": 3.623}

CC(=O)OCNC(=O)OCC1CC1

{"bond": "N-H", "radicals_formed": "CC(=O)OC[N]C(=O)OCC1CC1 + [H]", "bond_dissociation_enthalpy_ev": 4.848}
{"bond": "C-H", "radicals_formed": "CC(=O)OCNC(=O)OCC1[CH]C1 + [H]", "bond_dissociation_enthalpy_ev": 4.730}
{"bond": "C-H", "radicals_formed": "CC(=O)OCNC(=O)OC[C]1CC1 + [H]", "bond_dissociation_enthalpy_ev": 4.656}
{"bond": "C-N", "radicals_formed": "CC(=O)OC[NH] + O=[C]OCC1CC1", "bond_dissociation_enthalpy_ev": 4.512}
{"bond": "C-O", "radicals_formed": "C[C]=O + [O]CNC(=O)OCC1CC1", "bond_dissociation_enthalpy_ev": 4.379}
{"bond": "C-O", "radicals_formed": "CC(=O)OCN[C]=O + [O]CC1CC1", "bond_dissociation_enthalpy_ev": 4.359}
{"bond": "C-N", "radicals_formed": "[CH2]OC(C)=O + [NH]C(=O)OCC1CC1", "bond_dissociation_enthalpy_ev": 4.342}
{"bond": "C-C", "radicals_formed": "[CH2]OC(=O)NCOC(C)=O + [CH]1CC1", "bond_dissociation_enthalpy_ev": 4.304}
{"bond": "C-H", "radicals_formed": "CC(=O)O[CH]NC(=O)OCC1CC1 + [H]", "bond_dissociation_enthalpy_ev": 4.290}
{"bond": "C-H", "radicals_formed": "[CH2]C(=O)OCNC(=O)OCC1CC1 + [H]", "bond_dissociation_enthalpy_ev": 4.272}
{"bond": "C-H", "radicals_formed": "CC(=O)OCNC(=O)O[CH]C1CC1 + [H]", "bond_dissociation_enthalpy_ev": 4.223}
{"bond": "C-C", "radicals_formed": "[CH3] + O=[C]OCNC(=O)OCC1CC1", "bond_dissociation_enthalpy_ev": 4.113}
{"bond": "C-O", "radicals_formed": "CC(=O)OCNC([O])=O + [CH2]C1CC1", "bond_dissociation_enthalpy_ev": 3.819}
{"bond": "C-O", "radicals_formed": "CC([O])=O + [CH2]NC(=O)OCC1CC1", "bond_dissociation_enthalpy_ev": 3.769}

CC(=O)OCNC(=O)OCCN

{"bond": "N-H", "radicals_formed": "CC(=O)OC[N]C(=O)OCCN + [H]", "bond_dissociation_enthalpy_ev": 4.842}
{"bond": "C-N", "radicals_formed": "CC(=O)OC[NH] + NCCO[C]=O", "bond_dissociation_enthalpy_ev": 4.502}
{"bond": "C-O", "radicals_formed": "C[C]=O + NCCOC(=O)NC[O]", "bond_dissociation_enthalpy_ev": 4.383}
{"bond": "N-H", "radicals_formed": "CC(=O)OCNC(=O)OCC[NH] + [H]", "bond_dissociation_enthalpy_ev": 4.368}
{"bond": "C-O", "radicals_formed": "CC(=O)OCN[C]=O + NCC[O]", "bond_dissociation_enthalpy_ev": 4.348}
{"bond": "C-N", "radicals_formed": "[CH2]OC(C)=O + [NH]C(=O)OCCN", "bond_dissociation_enthalpy_ev": 4.329}
{"bond": "C-H", "radicals_formed": "CC(=O)OCNC(=O)O[CH]CN + [H]", "bond_dissociation_enthalpy_ev": 4.311}
{"bond": "C-H", "radicals_formed": "CC(=O)O[CH]NC(=O)OCCN + [H]", "bond_dissociation_enthalpy_ev": 4.288}
{"bond": "C-H", "radicals_formed": "[CH2]C(=O)OCNC(=O)OCCN + [H]", "bond_dissociation_enthalpy_ev": 4.273}
{"bond": "C-C", "radicals_formed": "[CH3] + NCCOC(=O)NCO[C]=O", "bond_dissociation_enthalpy_ev": 4.118}
{"bond": "C-O", "radicals_formed": "CC(=O)OCNC([O])=O + [CH2]CN", "bond_dissociation_enthalpy_ev": 3.949}
{"bond": "C-H", "radicals_formed": "CC(=O)OCNC(=O)OC[CH]N + [H]", "bond_dissociation_enthalpy_ev": 3.897}
{"bond": "C-N", "radicals_formed": "[CH2]COC(=O)NCOC(C)=O + [NH2]", "bond_dissociation_enthalpy_ev": 3.773}
{"bond": "C-O", "radicals_formed": "CC([O])=O + [CH2]NC(=O)OCCN", "bond_dissociation_enthalpy_ev": 3.770}
{"bond": "C-C", "radicals_formed": "[CH2]OC(=O)NCOC(C)=O + [CH2]N", "bond_dissociation_enthalpy_ev": 3.598}

CC(=O)OCNC(=O)OCCO

{"bond": "N-H", "radicals_formed": "CC(=O)OC[N]C(=O)OCCO + [H]", "bond_dissociation_enthalpy_ev": 4.783}
{"bond": "O-H", "radicals_formed": "CC(=O)OCNC(=O)OCC[O] + [H]", "bond_dissociation_enthalpy_ev": 4.542}
{"bond": "C-N", "radicals_formed": "CC(=O)OC[NH] + O=[C]OCCO", "bond_dissociation_enthalpy_ev": 4.446}
{"bond": "C-O", "radicals_formed": "C[C]=O + [O]CNC(=O)OCCO", "bond_dissociation_enthalpy_ev": 4.279}
{"bond": "C-O", "radicals_formed": "CC(=O)OCN[C]=O + [O]CCO", "bond_dissociation_enthalpy_ev": 4.270}
{"bond": "C-N", "radicals_formed": "[CH2]OC(C)=O + [NH]C(=O)OCCO", "bond_dissociation_enthalpy_ev": 4.264}
{"bond": "C-H", "radicals_formed": "[CH2]C(=O)OCNC(=O)OCCO + [H]", "bond_dissociation_enthalpy_ev": 4.258}
{"bond": "C-H", "radicals_formed": "CC(=O)OCNC(=O)O[CH]CO + [H]", "bond_dissociation_enthalpy_ev": 4.227}
{"bond": "C-H", "radicals_formed": "CC(=O)O[CH]NC(=O)OCCO + [H]", "bond_dissociation_enthalpy_ev": 4.222}
{"bond": "C-C", "radicals_formed": "[CH3] + O=[C]OCNC(=O)OCCO", "bond_dissociation_enthalpy_ev": 4.096}
{"bond": "C-O", "radicals_formed": "[CH2]COC(=O)NCOC(C)=O + [OH]", "bond_dissociation_enthalpy_ev": 4.069}
{"bond": "C-H", "radicals_formed": "CC(=O)OCNC(=O)OC[CH]O + [H]", "bond_dissociation_enthalpy_ev": 3.954}
{"bond": "C-O", "radicals_formed": "CC(=O)OCNC([O])=O + [CH2]CO", "bond_dissociation_enthalpy_ev": 3.872}
{"bond": "C-C", "radicals_formed": "[CH2]OC(=O)NCOC(C)=O + [CH2]O", "bond_dissociation_enthalpy_ev": 3.709}
{"bond": "C-O", "radicals_formed": "CC([O])=O + [CH2]NC(=O)OCCO", "bond_dissociation_enthalpy_ev": 3.660}